# Geometry, calculated (gas phase, Å, at the energy minimum)

## C[C@H](CCO)c1nnc(C[C@@](CO)(OC(F)(F)F)S(N)(=O)=O)o1, C10H16F3N3O6S

39
C[C@H](CCO)c1nnc(C[C@@](CO)(OC(F)(F)F)S(N)(=O)=O)o1
C -0.7555 -1.6204 1.7119
H 1.8260 0.6181 -3.6171
H -0.4639 2.2653 -2.4545
N 0.3034 -2.4781 -0.6477
F -3.4784 -0.9521 1.5243
H 1.9427 4.2402 -0.3793
H -0.5094 -0.1584 -2.2190
S -1.1442 -2.1173 -0.0255
O 0.6132 -2.2089 3.6101
H 0.2322 4.0242 -0.7652
H -0.2638 0.0790 2.8772
H 2.5528 2.4901 -2.0432
C 0.5677 2.1708 -2.8063
F -3.8620 -2.1979 3.2407
N 1.8136 0.0410 0.9135
C 1.4629 1.5641 -0.5602
O -1.9078 -3.3160 0.0620
H 0.3916 -3.4498 -0.8998
H 0.6934 2.9017 -3.6081
O 0.4133 -0.2560 -2.4835
H 0.6518 -1.8039 -1.3252
H 0.2243 -3.5015 2.0311
C -2.9867 -1.3884 2.6773
N 2.4035 0.8186 -0.0912
H -0.1570 -2.5461 4.0744
H 1.3339 -2.1397 1.7297
O 0.2737 1.3650 0.0628
C 0.4269 -2.4472 2.2363
O -1.8342 -2.0757 2.5383
F -2.8437 -0.3233 3.4745
C 1.5280 2.5457 -1.6728
C -0.5182 -0.1135 1.8353
H -1.4205 0.4336 1.5789
C 0.7740 0.7812 -3.3856
H 0.2067 0.6833 -4.3139
O -1.6430 -0.9498 -0.6911
C 0.5741 0.3883 0.9562
C 1.2438 3.9589 -1.1649
H 1.3347 4.6749 -1.9804

Rotational constants (GHz): 0.426, 0.162, 0.156

## C[C@H](CCOC(=O)c1nn[nH]n1)C(F)F, C7H10F2N4O2

25
C[C@H](CCOC(=O)c1nn[nH]n1)C(F)F
H -0.2303 -0.6601 2.5056
H -2.5807 -1.0028 -1.5897
H -1.3527 -2.2122 0.9308
H 0.7625 -2.5424 -2.1587
H 1.4807 5.5900 0.3275
C -1.7654 -1.7152 -1.7171
H -0.2059 -0.4102 -1.2449
N 1.4642 4.5849 0.3768
F -2.2459 -2.9499 -1.3947
F -1.4506 -1.7520 -3.0394
C 0.1472 -0.8327 1.5005
N 2.0594 2.6035 0.0651
O 0.7986 0.3668 1.0335
N 2.3905 3.8368 -0.2015
C 0.5571 -2.4105 -1.0990
H -1.7905 -0.5311 0.6641
C 0.1797 1.5056 1.3408
C -0.5484 -1.3844 -0.8873
H 0.2732 -3.3764 -0.6827
O -0.8427 1.6058 1.9642
N 0.5278 3.9201 1.0168
H 1.4779 -2.0830 -0.6210
C -0.9753 -1.2512 0.5741
C 0.9272 2.6719 0.8055
H 0.9424 -1.5713 1.5308

Rotational constants (GHz): 1.159, 0.261, 0.243

## C[C@H](CCO[C@H]1SCC[C@H]1C(=O)NC1(O)CC1)[C@H]1CCNCN1, C16H29N3O3S

52
C[C@H](CCO[C@H]1SCC[C@H]1C(=O)NC1(O)CC1)[C@H]1CCNCN1
C 0.3785 1.5269 1.1467
C -1.6302 -2.8230 -0.2429
H 1.6619 -2.3541 -0.6437
H 0.8743 1.1608 -3.3509
H 3.2328 -0.6973 -1.1123
H -0.3251 -4.5373 -0.8139
C 4.0319 -0.4254 -3.0975
H 1.0901 2.5314 2.9372
C 0.5704 2.3100 -1.2778
C -0.6859 -3.9774 0.0354
C -1.0691 1.3788 1.6234
H -0.8161 -4.5280 0.9538
H -1.3384 2.2814 2.2006
C 0.5580 2.7124 0.1826
H 1.3512 0.7784 2.9614
C 0.4776 -1.1122 -1.7200
H -1.7556 0.4018 -0.1646
H -2.3869 -2.5924 0.4919
H -1.8902 -2.6127 -1.2672
S 3.2635 1.1622 -3.5755
H -0.2249 3.4604 0.3358
C 1.6698 -0.7199 -2.5846
H -0.5564 0.2936 3.2723
H 3.2391 -2.1712 -2.1039
C -0.2293 -2.5601 0.1846
H -0.3643 1.8299 -1.5729
N -1.1758 0.1861 2.4785
C -2.5280 -0.0094 2.9878
H -2.5291 -0.8789 3.6433
H -3.8346 1.8114 1.5695
H 2.3588 1.7964 1.9573
H -2.0980 2.1334 -0.1117
H 5.0083 -0.2387 -2.6586
N -3.4101 -0.2520 1.8668
N 0.7092 -2.0655 -0.7841
H -0.4531 -1.3168 1.6790
H 0.7362 3.1869 -1.9127
H 1.4932 -1.1519 -3.5741
C 3.0727 -1.0931 -2.1165
H 4.1578 -1.0323 -3.9926
C 1.3420 1.6624 2.3241
H 0.6359 0.6120 0.6083
C -2.0709 1.2203 0.4841
O 1.6411 1.3862 -1.4512
H -4.1517 0.7429 0.1919
O 0.0291 -2.1499 1.4785
H -4.3328 -0.4826 2.2100
C -3.4659 0.9327 1.0163
H 1.5066 3.2084 0.3942
C 1.6939 0.8020 -2.7310
H -2.8484 0.8747 3.5714
O -0.6129 -0.6017 -1.9266

Rotational constants (GHz): 0.363, 0.178, 0.144